Vibrations, computed (isolated molecules, harmonic)

CP(C)/C=C/Cc1ccc(C#N)cc1, C12H14NP:

Vibrational wavenumbers, cm⁻¹: 26, 29, 34, 78, 97, 142, 164, 185, 198, 211, 252, 262, 306, 327, 337, 397, 407, 427, 534, 548, 589, 656, 688, 695, 722, 744, 751, 808, 832, 832, 856, 879, 889, 938, 956, 968, 976, 990, 992, 1009, 1042, 1126, 1199, 1199, 1218, 1226, 1236, 1314, 1319, 1322, 1332, 1348, 1367, 1443, 1466, 1467, 1477, 1482, 1482, 1549, 1613, 1660, 1670, 2280, 3024, 3026, 3029, 3066, 3104, 3112, 3112, 3129, 3129, 3139, 3182, 3183, 3208, 3210
Zero-point energy: 593 kJ/mol
Entropy at 298.15 K (vibrations below 60 cm^-1 counted as 60): 514.4 J/(mol K)
Rotational constants (GHz): 1.023, 0.276, 0.251

CP(C)/C=C\Cc1ccc(C#N)cc1, C12H14NP:

Vibrational wavenumbers, cm⁻¹: 8, 26, 35, 62, 122, 124, 169, 193, 211, 215, 222, 274, 297, 354, 392, 406, 434, 501, 521, 549, 566, 656, 675, 689, 724, 728, 739, 776, 830, 836, 855, 869, 892, 920, 945, 969, 975, 991, 1003, 1031, 1041, 1125, 1176, 1198, 1218, 1232, 1254, 1316, 1319, 1323, 1330, 1349, 1387, 1444, 1466, 1468, 1476, 1481, 1489, 1546, 1613, 1654, 1662, 2280, 3025, 3027, 3050, 3099, 3109, 3113, 3114, 3127, 3131, 3139, 3176, 3181, 3207, 3209
Zero-point energy: 594 kJ/mol
Entropy at 298.15 K (vibrations below 60 cm^-1 counted as 60): 512.2 J/(mol K)
Rotational constants (GHz): 1.514, 0.250, 0.224

Sc1ncnn1CC[C@@H]1CCC[C@@H]2NC[C@@H]12, C11H18N4S:

Vibrational wavenumbers, cm⁻¹: 23, 45, 49, 99, 109, 164, 192, 213, 220, 235, 253, 292, 325, 380, 404, 420, 424, 489, 514, 518, 538, 631, 671, 689, 709, 782, 818, 857, 873, 880, 898, 916, 940, 957, 965, 981, 985, 989, 1012, 1037, 1056, 1078, 1085, 1108, 1140, 1153, 1167, 1181, 1188, 1206, 1216, 1222, 1245, 1255, 1275, 1288, 1300, 1314, 1333, 1338, 1345, 1360, 1371, 1376, 1377, 1399, 1403, 1408, 1428, 1443, 1481, 1482, 1492, 1494, 1501, 1506, 1524, 1525, 2723, 2948, 3007, 3012, 3020, 3026, 3031, 3034, 3039, 3060, 3064, 3070, 3079, 3091, 3100, 3134, 3270, 3511
Zero-point energy: 764 kJ/mol
Entropy at 298.15 K (vibrations below 60 cm^-1 counted as 60): 506.7 J/(mol K)
Rotational constants (GHz): 0.900, 0.271, 0.243